# Computed bond dissociation enthalpy by substituent (isolated molecules, 298.15 K, ±2 kJ/mol)

substituent: molecule | product | bond dissociation enthalpy (kJ/mol)
- carbamoyl: NCc1ccc(C(N)=O)[nH]1 | NCc1c[c]c(C(N)=O)[nH]1 + [H] | 495
- phenyl: NCc1ccc(-c2ccccc2)[nH]1 | NCc1c[c]c(-c2ccccc2)[nH]1 + [H] | 497
- cyclopropyl: NCc1ccc(C2CC2)[nH]1 | NCc1c[c]c(C2CC2)[nH]1 + [H] | 498
- isopropyl: CC(C)c1ccc(CN)[nH]1 | CC(C)c1[c]cc(CN)[nH]1 + [H] | 498
- benzyl: NCc1ccc(Cc2ccccc2)[nH]1 | NCc1c[c]c(Cc2ccccc2)[nH]1 + [H] | 498
- methyl: Cc1ccc(CN)[nH]1 | Cc1[c]cc(CN)[nH]1 + [H] | 498
- vinyl: C=Cc1ccc(CN)[nH]1 | C=Cc1[c]cc(CN)[nH]1 + [H] | 499
- dimethylamino: CN(C)c1ccc(CN)[nH]1 | CN(C)c1[c]cc(CN)[nH]1 + [H] | 499
- amino: NCc1ccc(N)[nH]1 | NCc1c[c]c(N)[nH]1 + [H] | 500
- methylthio: CSc1ccc(CN)[nH]1 | CSc1[c]cc(CN)[nH]1 + [H] | 500
- acetamido: CC(=O)Nc1ccc(CN)[nH]1 | CC(=O)Nc1[c]cc(CN)[nH]1 + [H] | 501
- ethynyl: C#Cc1ccc(CN)[nH]1 | C#Cc1[c]cc(CN)[nH]1 + [H] | 501
- methoxy: COc1ccc(CN)[nH]1 | COc1[c]cc(CN)[nH]1 + [H] | 502
- cyano: N#Cc1ccc(CN)[nH]1 | N#Cc1[c]cc(CN)[nH]1 + [H] | 503
- bromo: NCc1ccc(Br)[nH]1 | NCc1c[c]c(Br)[nH]1 + [H] | 504
- methylsulfonyl: CS(=O)(=O)c1ccc(CN)[nH]1 | CS(=O)(=O)c1[c]cc(CN)[nH]1 + [H] | 504
- chloro: NCc1ccc(Cl)[nH]1 | NCc1c[c]c(Cl)[nH]1 + [H] | 504
- acetoxy: CC(=O)Oc1ccc(CN)[nH]1 | CC(=O)Oc1[c]cc(CN)[nH]1 + [H] | 505
- fluoro: NCc1ccc(F)[nH]1 | NCc1c[c]c(F)[nH]1 + [H] | 506
- nitro: NCc1ccc([N+](=O)[O-])[nH]1 | NCc1c[c]c([N+](=O)[O-])[nH]1 + [H] | 507

- 4-fluorophenyl: C#CCNC(=O)Nc1ccc(F)cc1 | C#CC[NH] + O=[C]Nc1ccc(F)cc1 | 391
- allyl: C#CCNC(=O)NCC=C | C#CC[NH] + C=CCN[C]=O | 392
- H: C#CCNC(N)=O | C#CC[NH] + N[C]=O | 394
- carboxymethyl: C#CCNC(=O)NCC(=O)O | C#CC[NH] + O=[C]NCC(=O)O | 396
- 2-furyl: C#CCNC(=O)Nc1ccco1 | C#CC[NH] + O=[C]Nc1ccco1 | 400
- fluoromethyl: C#CCNC(=O)NCF | C#CC[NH] + O=[C]NCF | 400
- methylsulfonyl: C#CCNC(=O)NS(C)(=O)=O | C#CC[NH] + CS(=O)(=O)N[C]=O | 417

- dimethylamino: CN(C)c1ccc2nc(S(C)(=O)=O)[nH]c2c1 | CN(C)c1ccc2c(c1)[N]C(S(C)(=O)=O)=N2 + [H] | 383
- amino: CS(=O)(=O)c1nc2ccc(N)cc2[nH]1 | CS(=O)(=O)C1=Nc2ccc(N)cc2[N]1 + [H] | 394
- methylthio: CSc1ccc2nc(S(C)(=O)=O)[nH]c2c1 | CSc1ccc2c(c1)[N]C(S(C)(=O)=O)=N2 + [H] | 408
- hydroxy: CS(=O)(=O)c1nc2ccc(O)cc2[nH]1 | CS(=O)(=O)C1=Nc2ccc(O)cc2[N]1 + [H] | 413
- mercapto: CS(=O)(=O)c1nc2ccc(S)cc2[nH]1 | CS(=O)(=O)C1=Nc2ccc(S)cc2[N]1 + [H] | 415
- acetamido: CC(=O)Nc1ccc2nc(S(C)(=O)=O)[nH]c2c1 | CC(=O)Nc1ccc2c(c1)[N]C(S(C)(=O)=O)=N2 + [H] | 419
- cyclopropyl: CS(=O)(=O)c1nc2ccc(C3CC3)cc2[nH]1 | CS(=O)(=O)C1=Nc2ccc(C3CC3)cc2[N]1 + [H] | 421
- chloro: CS(=O)(=O)c1nc2ccc(Cl)cc2[nH]1 | CS(=O)(=O)C1=Nc2ccc(Cl)cc2[N]1 + [H] | 426
- ethyl: CCc1ccc2nc(S(C)(=O)=O)[nH]c2c1 | CCc1ccc2c(c1)[N]C(S(C)(=O)=O)=N2 + [H] | 428
- isopropyl: CC(C)c1ccc2nc(S(C)(=O)=O)[nH]c2c1 | CC(C)c1ccc2c(c1)[N]C(S(C)(=O)=O)=N2 + [H] | 428
- acetoxy: CC(=O)Oc1ccc2nc(S(C)(=O)=O)[nH]c2c1 | CC(=O)Oc1ccc2c(c1)[N]C(S(C)(=O)=O)=N2 + [H] | 429
- methyl: Cc1ccc2nc(S(C)(=O)=O)[nH]c2c1 | Cc1ccc2c(c1)[N]C(S(C)(=O)=O)=N2 + [H] | 429
- hydroxymethyl: CS(=O)(=O)c1nc2ccc(CO)cc2[nH]1 | CS(=O)(=O)C1=Nc2ccc(CO)cc2[N]1 + [H] | 432
- acetyl: CC(=O)c1ccc2nc(S(C)(=O)=O)[nH]c2c1 | CC(=O)c1ccc2c(c1)[N]C(S(C)(=O)=O)=N2 + [H] | 433
- methoxycarbonyl: COC(=O)c1ccc2nc(S(C)(=O)=O)[nH]c2c1 | COC(=O)c1ccc2c(c1)[N]C(S(C)(=O)=O)=N2 + [H] | 434
- formyl: CS(=O)(=O)c1nc2ccc(C=O)cc2[nH]1 | CS(=O)(=O)C1=Nc2ccc(C=O)cc2[N]1 + [H] | 436
- fluoro: CS(=O)(=O)c1nc2ccc(F)cc2[nH]1 | CS(=O)(=O)C1=Nc2ccc(F)cc2[N]1 + [H] | 436
- trifluoromethyl: CS(=O)(=O)c1nc2ccc(C(F)(F)F)cc2[nH]1 | CS(=O)(=O)C1=Nc2ccc(C(F)(F)F)cc2[N]1 + [H] | 439
- cyano: CS(=O)(=O)c1nc2ccc(C#N)cc2[nH]1 | CS(=O)(=O)C1=Nc2ccc(C#N)cc2[N]1 + [H] | 442
- nitro: CS(=O)(=O)c1nc2ccc([N+](=O)[O-])cc2[nH]1 | CS(=O)(=O)C1=Nc2ccc([N+](=O)[O-])cc2[N]1 + [H] | 443